**Computed bond lengths and angles (isolated molecules, atoms numbered as in the SMILES, hydrogens last)**

CO[C@@H]1CC[C@@]2(CC(F)(F)F)SCC[C@@H]2C1

{"bond": "C1-O2", "length_angstrom": 1.410}
{"bond": "O2-C3", "length_angstrom": 1.415}
{"bond": "C3-C4", "length_angstrom": 1.528}
{"bond": "C4-C5", "length_angstrom": 1.533}
{"bond": "C5-C6", "length_angstrom": 1.529}
{"bond": "C6-C7", "length_angstrom": 1.540}
{"bond": "C7-C8", "length_angstrom": 1.511}
{"bond": "C8-F9", "length_angstrom": 1.333}
{"bond": "C8-F10", "length_angstrom": 1.341}
{"bond": "C8-F11", "length_angstrom": 1.344}
{"bond": "C6-S12", "length_angstrom": 1.832}
{"bond": "S12-C13", "length_angstrom": 1.837}
{"bond": "C13-C14", "length_angstrom": 1.533}
{"bond": "C14-C15", "length_angstrom": 1.518}
{"bond": "C15-C16", "length_angstrom": 1.519}
{"bond": "C16-C3", "length_angstrom": 1.522}
{"bond": "C15-C6", "length_angstrom": 1.540}

{"angle": "C1-O2-C3", "value_degrees": 113.6}
{"angle": "O2-C3-C4", "value_degrees": 112.3}
{"angle": "O2-C3-C16", "value_degrees": 106.8}
{"angle": "C4-C3-C16", "value_degrees": 112.0}
{"angle": "C3-C4-C5", "value_degrees": 112.3}
{"angle": "C4-C5-C6", "value_degrees": 110.6}
{"angle": "C5-C6-C7", "value_degrees": 113.1}
{"angle": "C5-C6-S12", "value_degrees": 112.7}
{"angle": "C5-C6-C15", "value_degrees": 107.2}
{"angle": "C7-C6-S12", "value_degrees": 109.8}
{"angle": "C7-C6-C15", "value_degrees": 111.5}
{"angle": "S12-C6-C15", "value_degrees": 101.9}
{"angle": "C6-C7-C8", "value_degrees": 116.6}
{"angle": "C7-C8-F9", "value_degrees": 114.0}

CO[C@@H]1CC[C@]2(CC(F)(F)F)SCC[C@@H]2C1

{"bond": "C1-O2", "length_angstrom": 1.410}
{"bond": "O2-C3", "length_angstrom": 1.422}
{"bond": "C3-C4", "length_angstrom": 1.525}
{"bond": "C4-C5", "length_angstrom": 1.525}
{"bond": "C5-C6", "length_angstrom": 1.535}
{"bond": "C6-C7", "length_angstrom": 1.535}
{"bond": "C7-C8", "length_angstrom": 1.509}
{"bond": "C8-F9", "length_angstrom": 1.335}
{"bond": "C8-F10", "length_angstrom": 1.344}
{"bond": "C8-F11", "length_angstrom": 1.341}
{"bond": "C6-S12", "length_angstrom": 1.842}
{"bond": "S12-C13", "length_angstrom": 1.825}
{"bond": "C13-C14", "length_angstrom": 1.521}
{"bond": "C14-C15", "length_angstrom": 1.525}
{"bond": "C15-C16", "length_angstrom": 1.532}
{"bond": "C16-C3", "length_angstrom": 1.521}
{"bond": "C15-C6", "length_angstrom": 1.544}

{"angle": "C1-O2-C3", "value_degrees": 113.2}
{"angle": "O2-C3-C4", "value_degrees": 112.0}
{"angle": "O2-C3-C16", "value_degrees": 107.7}
{"angle": "C4-C3-C16", "value_degrees": 110.6}
{"angle": "C3-C4-C5", "value_degrees": 110.7}
{"angle": "C4-C5-C6", "value_degrees": 112.3}
{"angle": "C5-C6-C7", "value_degrees": 113.5}
{"angle": "C5-C6-S12", "value_degrees": 109.9}
{"angle": "C5-C6-C15", "value_degrees": 110.3}
{"angle": "C7-C6-S12", "value_degrees": 109.8}
{"angle": "C7-C6-C15", "value_degrees": 108.5}
{"angle": "S12-C6-C15", "value_degrees": 104.3}
{"angle": "C6-C7-C8", "value_degrees": 117.2}
{"angle": "C7-C8-F9", "value_degrees": 113.2}

O=C(/C=C/[C@@H](O)F)c1ccc(C(F)(F)F)cc1

{"bond": "O1=C2", "length_angstrom": 1.217}
{"bond": "C2-C3", "length_angstrom": 1.488}
{"bond": "C3=C4", "length_angstrom": 1.332}
{"bond": "C4-C5", "length_angstrom": 1.492}
{"bond": "C5-O6", "length_angstrom": 1.379}
{"bond": "C5-F7", "length_angstrom": 1.384}
{"bond": "C2-C8", "length_angstrom": 1.495}
{"bond": "C8:C9", "length_angstrom": 1.394}
{"bond": "C9:C10", "length_angstrom": 1.390}
{"bond": "C10:C11", "length_angstrom": 1.389}
{"bond": "C11-C12", "length_angstrom": 1.501}
{"bond": "C12-F13", "length_angstrom": 1.340}
{"bond": "C12-F14", "length_angstrom": 1.336}
{"bond": "C12-F15", "length_angstrom": 1.337}
{"bond": "C11:C16", "length_angstrom": 1.393}
{"bond": "C16:C17", "length_angstrom": 1.385}
{"bond": "C17:C8", "length_angstrom": 1.396}

{"angle": "O1-C2-C3", "value_degrees": 121.2}
{"angle": "O1-C2-C8", "value_degrees": 120.3}
{"angle": "C3-C2-C8", "value_degrees": 118.4}
{"angle": "C2-C3-C4", "value_degrees": 120.0}
{"angle": "C3-C4-C5", "value_degrees": 123.6}
{"angle": "C4-C5-O6", "value_degrees": 108.5}
{"angle": "C4-C5-F7", "value_degrees": 110.4}
{"angle": "O6-C5-F7", "value_degrees": 109.9}
{"angle": "C2-C8-C9", "value_degrees": 122.3}
{"angle": "C2-C8-C17", "value_degrees": 118.0}
{"angle": "C9-C8-C17", "value_degrees": 119.6}
{"angle": "C8-C9-C10", "value_degrees": 120.2}
{"angle": "C9-C10-C11", "value_degrees": 119.5}
{"angle": "C10-C11-C12", "value_degrees": 119.8}

COC(=O)[C@@H]1C[C@H](OC(C)=O)C(=O)O1

{"bond": "C1-O2", "length_angstrom": 1.434}
{"bond": "O2-C3", "length_angstrom": 1.327}
{"bond": "C3=O4", "length_angstrom": 1.205}
{"bond": "C3-C5", "length_angstrom": 1.523}
{"bond": "C5-C6", "length_angstrom": 1.529}
{"bond": "C6-C7", "length_angstrom": 1.513}
{"bond": "C7-O8", "length_angstrom": 1.434}
{"bond": "O8-C9", "length_angstrom": 1.358}
{"bond": "C9-C10", "length_angstrom": 1.496}
{"bond": "C9=O11", "length_angstrom": 1.201}
{"bond": "C7-C12", "length_angstrom": 1.529}
{"bond": "C12=O13", "length_angstrom": 1.191}
{"bond": "C12-O14", "length_angstrom": 1.360}
{"bond": "O14-C5", "length_angstrom": 1.429}

{"angle": "C1-O2-C3", "value_degrees": 114.4}
{"angle": "O2-C3-O4", "value_degrees": 125.1}
{"angle": "O2-C3-C5", "value_degrees": 113.1}
{"angle": "O4-C3-C5", "value_degrees": 121.8}
{"angle": "C3-C5-C6", "value_degrees": 111.2}
{"angle": "C3-C5-O14", "value_degrees": 112.4}
{"angle": "C6-C5-O14", "value_degrees": 105.2}
{"angle": "C5-C6-C7", "value_degrees": 100.8}
{"angle": "C6-C7-O8", "value_degrees": 110.8}
{"angle": "C6-C7-C12", "value_degrees": 102.6}
{"angle": "O8-C7-C12", "value_degrees": 104.3}
{"angle": "C7-O8-C9", "value_degrees": 114.6}
{"angle": "O8-C9-C10", "value_degrees": 110.6}
{"angle": "O8-C9-O11", "value_degrees": 122.9}

O=S(=O)(Nc1cn[nH]n1)[C@@H]1CN1

{"bond": "O1=S2", "length_angstrom": 1.427}
{"bond": "S2=O3", "length_angstrom": 1.422}
{"bond": "S2-N4", "length_angstrom": 1.646}
{"bond": "N4-C5", "length_angstrom": 1.401}
{"bond": "C5:C6", "length_angstrom": 1.402}
{"bond": "C6:N7", "length_angstrom": 1.332}
{"bond": "N7:N8", "length_angstrom": 1.318}
{"bond": "N8:N9", "length_angstrom": 1.325}
{"bond": "S2-C10", "length_angstrom": 1.759}
{"bond": "C10-C11", "length_angstrom": 1.479}
{"bond": "C11-N12", "length_angstrom": 1.466}
{"bond": "N9:C5", "length_angstrom": 1.329}
{"bond": "N12-C10", "length_angstrom": 1.458}

{"angle": "O1-S2-O3", "value_degrees": 122.7}
{"angle": "O1-S2-N4", "value_degrees": 106.7}
{"angle": "O1-S2-C10", "value_degrees": 106.9}
{"angle": "O3-S2-N4", "value_degrees": 105.2}
{"angle": "O3-S2-C10", "value_degrees": 108.6}
{"angle": "N4-S2-C10", "value_degrees": 105.6}
{"angle": "S2-N4-C5", "value_degrees": 119.8}
{"angle": "N4-C5-C6", "value_degrees": 129.6}
{"angle": "N4-C5-N9", "value_degrees": 121.0}
{"angle": "C6-C5-N9", "value_degrees": 109.4}
{"angle": "C5-C6-N7", "value_degrees": 107.8}
{"angle": "C6-N7-N8", "value_degrees": 103.6}
{"angle": "N7-N8-N9", "value_degrees": 116.7}
{"angle": "N8-N9-C5", "value_degrees": 102.5}